# Heats of reaction, calculated (gas phase, 298.15 K, ±0.03 eV)

| reaction | type | reaction enthalpy (eV) | ΔG (eV) |
| --- | --- | --- | --- |
| CC(=O)NC(O)C(=O)OCC(C)C + methane (C) = propane (CCC) + CCOC(=O)C(O)NC(C)=O | exchange of groups with methane | 0.185 | 0.078 |
| CC(=O)NC(O)C(=O)OCC(C)C + methane (C) = ethane (CC) + CC(C)COC(=O)C(O)NC=O | exchange of groups with methane | 0.462 | 0.418 |
| CC(=O)NC(O)C(=O)OCC(C)C + chlorine (ClCl) = CC(=O)NC(O)C(=O)OCC(C)(C)Cl + hydrogen chloride (Cl) | chlorination of a saturated carbon | -1.323 | -1.300 |
| CC(=O)NC(O)C(=O)OCC(C)C + water (O) = acetic acid (CC(=O)O) + CC(C)COC(=O)C(N)O | hydrolysis of the C(=O)-N bond | 0.155 | 0.066 |
| CC(=O)NC(O)C(=O)OCC1CC1 + hydrogen ([H][H]) = CCCCOC(=O)C(O)NC(C)=O | opening of the three-membered ring with hydrogen | -1.559 | -1.228 |
| CC(=O)NC(O)C(=O)OCC1CC1 + methane (C) = CC(=O)NCO + CC(=O)OCC1CC1 | exchange of groups with methane | 0.115 | -0.026 |
| CC(=O)NC(O)C(=O)OCC1CC1 + chlorine (ClCl) = O=C(CCl)NC(O)C(=O)OCC1CC1 + hydrogen chloride (Cl) | chlorination of a saturated carbon | -1.061 | -1.026 |
| CC(=O)NC(O)C(=O)OCC1CC1 = CC(=O)NC(=O)C(=O)OCC1CC1 + hydrogen ([H][H]) | loss of hydrogen from the alcohol | 0.557 | 0.196 |
| CC(=O)NC(O)C(=O)OCCc1ccccc1 + chlorine (ClCl) = CC(=O)NC(O)(Cl)C(=O)OCCc1ccccc1 + hydrogen chloride (Cl) | chlorination of a saturated carbon | -1.328 | -1.282 |
| CC(=O)NC(O)C(=O)OCCc1ccccc1 + methane (C) = CCOC(=O)C(O)NC(C)=O + toluene (Cc1ccccc1) | exchange of groups with methane | 0.123 | -0.052 |
| CC(=O)NC(O)C(=O)OCCc1ccccc1 + nitric acid (O[N+](=O)[O-]) = CC(=O)NC(O)C(=O)OCCc1cccc([N+](=O)[O-])c1 + water (O) | nitration of the aromatic ring with nitric acid | -1.278 | -1.193 |
| CC(=O)NC(O)C(=O)OCCc1ccccc1 + chlorine (ClCl) = CC(=O)NC(O)C(=O)OCCc1cccc(Cl)c1 + hydrogen chloride (Cl) | chlorination of the aromatic ring | -1.330 | -1.266 |
| CC(=O)NC(O)C(=O)OCN + methane (C) = CC(=O)NC(C)O + NCOC=O | exchange of groups with methane | 0.210 | 0.112 |
| CC(=O)NC(O)C(=O)OCN + chlorine (ClCl) = NCOC(=O)C(O)NC(=O)CCl + hydrogen chloride (Cl) | chlorination of a saturated carbon | -1.183 | -1.109 |
| CC(=O)NC(O)C(=O)OCN + water (O) = CC(=O)NC(O)C(=O)O + NCO | hydrolysis of the C(=O)-O bond | 0.078 | 0.063 |
| CC(=O)NC(O)C(=O)OCN + methane (C) = CC(=O)NCO + CC(=O)OCN | exchange of groups with methane | 0.131 | -0.007 |
| CC(=O)NC(O)C(=O)OCO = CC(=O)NC(=O)C(=O)OCO + hydrogen ([H][H]) | loss of hydrogen from the alcohol | 0.534 | 0.174 |
| CC(=O)NC(O)C(=O)OCO + chlorine (ClCl) = CC(=O)NC(O)C(=O)OC(O)Cl + hydrogen chloride (Cl) | chlorination of a saturated carbon | -1.190 | -1.178 |
| CC(=O)NC(O)C(=O)OCO + chlorine (ClCl) = O=C(CCl)NC(O)C(=O)OCO + hydrogen chloride (Cl) | chlorination of a saturated carbon | -1.071 | -1.033 |
| CC(=O)NC(O)C(=O)OCO + water (O) = acetic acid (CC(=O)O) + NC(O)C(=O)OCO | hydrolysis of the C(=O)-N bond | 0.150 | 0.077 |
| CC(=O)NC(O)C(=O)OCS + methane (C) = CC(=O)NCO + CC(=O)OCS | exchange of groups with methane | 0.053 | -0.083 |
| CC(=O)NC(O)C(=O)OCS = CC(=O)NC(=O)C(=O)OCS + hydrogen ([H][H]) | loss of hydrogen from the alcohol | 0.602 | 0.243 |
| CC(=O)NC(O)C(=O)OCS + chlorine (ClCl) = CC(=O)NC(O)(Cl)C(=O)OCS + hydrogen chloride (Cl) | chlorination of a saturated carbon | -1.186 | -1.167 |
| CC(=O)NC(O)C(=O)OCS + water (O) = acetic acid (CC(=O)O) + NC(O)C(=O)OCS | hydrolysis of the C(=O)-N bond | 0.142 | 0.067 |
| CC(=O)NC(O)C(=O)OC[N+](=O)[O-] + water (O) = acetic acid (CC(=O)O) + NC(O)C(=O)OC[N+](=O)[O-] | hydrolysis of the C(=O)-N bond | 0.182 | 0.098 |
| CC(=O)NC(O)C(=O)OC[N+](=O)[O-] = CC(=O)NC(=O)C(=O)OC[N+](=O)[O-] + hydrogen ([H][H]) | loss of hydrogen from the alcohol | 0.687 | 0.324 |
| CC(=O)NC(O)C(=O)OC[N+](=O)[O-] + chlorine (ClCl) = CC(=O)NC(O)(Cl)C(=O)OC[N+](=O)[O-] + hydrogen chloride (Cl) | chlorination of a saturated carbon | -1.115 | -1.071 |
| CC(=O)NC(O)C(=O)OC[N+](=O)[O-] + 3 hydrogen ([H][H]) = CC(=O)NC(O)C(=O)OCN + 2 water (O) | reduction of the nitro group with hydrogen | -4.865 | -4.742 |
| CC(=O)NCOC(=O)C(O)Br + water (O) = acetic acid (CC(=O)O) + NCOC(=O)C(O)Br | hydrolysis of the C(=O)-N bond | 0.135 | 0.056 |
| CC(=O)NCOC(=O)C(O)Br = CC(=O)NCOC(=O)C(=O)Br + hydrogen ([H][H]) | loss of hydrogen from the alcohol | 0.936 | 0.549 |
| CC(=O)NCOC(=O)C(O)Br + water (O) = CC(=O)NCO + O=C(O)C(O)Br | hydrolysis of the C(=O)-O bond | 0.134 | 0.062 |
| CC(=O)NCOC(=O)C(O)Br + chlorine (ClCl) = CC(=O)NC(Cl)OC(=O)C(O)Br + hydrogen chloride (Cl) | chlorination of a saturated carbon | -1.133 | -1.099 |
| CC(=O)NCOC(=O)C(O)C(C)(C)C + water (O) = acetic acid (CC(=O)O) + CC(C)(C)C(O)C(=O)OCN | hydrolysis of the C(=O)-N bond | 0.165 | 0.084 |
| CC(=O)NCOC(=O)C(O)C(C)(C)C + chlorine (ClCl) = CC(=O)NCOC(=O)C(O)(Cl)C(C)(C)C + hydrogen chloride (Cl) | chlorination of a saturated carbon | -1.272 | -1.223 |
| CC(=O)NCOC(=O)C(O)C(C)(C)C + methane (C) = CC(=O)NCOC(=O)CO + neopentane (CC(C)(C)C) | exchange of groups with methane | 0.207 | 0.131 |
| CC(=O)NCOC(=O)C(O)C(C)(C)C + chlorine (ClCl) = CC(=O)NCOC(=O)C(O)C(C)(C)CCl + hydrogen chloride (Cl) | chlorination of a saturated carbon | -1.243 | -1.206 |
| CC(=O)NCOC(=O)C(O)C(F)(F)F + methane (C) = CC(=O)NCOC(=O)CO + CC(F)(F)F | exchange of groups with methane | -0.117 | -0.219 |
| CC(=O)NCOC(=O)C(O)C(F)(F)F + water (O) = acetic acid (CC(=O)O) + NCOC(=O)C(O)C(F)(F)F | hydrolysis of the C(=O)-N bond | 0.126 | 0.046 |
| CC(=O)NCOC(=O)C(O)C(F)(F)F = CC(=O)NCOC(=O)C(=O)C(F)(F)F + hydrogen ([H][H]) | loss of hydrogen from the alcohol | 1.372 | 0.976 |
| CC(=O)NCOC(=O)C(O)C(F)(F)F + chlorine (ClCl) = O=C(CCl)NCOC(=O)C(O)C(F)(F)F + hydrogen chloride (Cl) | chlorination of a saturated carbon | -1.126 | -1.058 |
| CC(=O)NCOC(=O)C(O)C=O + water (O) = CC(=O)NCOC(=O)C(O)C(O)O | hydration of the carbonyl group | -0.443 | 0.091 |
| CC(=O)NCOC(=O)C(O)C=O + hydrogen cyanide (C#N) = CC(=O)NCOC(=O)C(O)C(O)C#N | addition of hydrogen cyanide to the carbonyl group | -0.783 | -0.259 |
| CC(=O)NCOC(=O)C(O)C=O + hydrogen peroxide (OO) = CC(=O)NCOC(=O)C(O)C(=O)O + water (O) | oxidation of the C(=O)-H group with hydrogen peroxide | -3.794 | -3.722 |
| CC(=O)NCOC(=O)C(O)C=O + methane (C) = CC(=O)NCOC=O + CC(O)C=O | exchange of groups with methane | 0.161 | 0.056 |
| CC(=O)NCOC(=O)C(O)CN + chlorine (ClCl) = CC(=O)NCOC(=O)C(O)C(N)Cl + hydrogen chloride (Cl) | chlorination of a saturated carbon | -1.533 | -1.497 |
| CC(=O)NCOC(=O)C(O)CN + chlorine (ClCl) = CC(=O)NC(Cl)OC(=O)C(O)CN + hydrogen chloride (Cl) | chlorination of a saturated carbon | -1.172 | -1.178 |
| CC(=O)NCOC(=O)C(O)CN + methane (C) = CC(=O)NCOC(=O)CO + ethylamine (CCN) | exchange of groups with methane | 0.294 | 0.147 |
| CC(=O)NCOC(=O)C(O)CN = CC(=O)NCOC(=O)C=CN + water (O) | loss of water | -0.160 | -0.675 |